Reaction thermochemistry, calculated (isolated molecules, 298.15 K, ±1.8 to 4 kJ/mol)

{"reaction": "COC(=O)C1COC(O)C1 ⇌ COC(=O)C1C=COC1 + O", "type": "loss of water", "heat_of_reaction_kj_per_mol": 68.6, "gibbs_energy_of_reaction_kj_per_mol": 17.3}
{"reaction": "COC(=O)C1COC(O)C1 ⇌ COC(=O)C1COC(=O)C1 + [H][H]", "type": "loss of hydrogen from the alcohol", "heat_of_reaction_kj_per_mol": 22.2, "gibbs_energy_of_reaction_kj_per_mol": -16.9}
{"reaction": "COC(=O)C1COC(O)C1 + ClCl ⇌ COC(=O)C1(Cl)COC(O)C1 + Cl", "type": "chlorination of a saturated carbon", "heat_of_reaction_kj_per_mol": -108.8, "gibbs_energy_of_reaction_kj_per_mol": -108.1}
{"reaction": "COC(=O)C1COC(O)C1 + C ⇌ CC1COC(O)C1 + COC=O", "type": "exchange of groups with methane", "heat_of_reaction_kj_per_mol": 38.1, "gibbs_energy_of_reaction_kj_per_mol": 26.6}
{"reaction": "C=C(CC)C1CO1 + Cl ⇌ CCC(C)(Cl)C1CO1", "type": "addition of hydrogen chloride to the C=C bond", "heat_of_reaction_kj_per_mol": -70.6, "gibbs_energy_of_reaction_kj_per_mol": -23.7}
{"reaction": "C=C(CC)C1CO1 + O ⇌ CCC(C)(O)C1CO1", "type": "addition of water to the C=C bond", "heat_of_reaction_kj_per_mol": -62.4, "gibbs_energy_of_reaction_kj_per_mol": -12.5}
{"reaction": "C=C(CC)C1CO1 + Cl ⇌ CCC(CCl)C1CO1", "type": "addition of hydrogen chloride to the C=C bond", "heat_of_reaction_kj_per_mol": -56.1, "gibbs_energy_of_reaction_kj_per_mol": -11.7}
{"reaction": "C=C(CC)C1CO1 + C ⇌ C=CC1CO1 + CCC", "type": "exchange of groups with methane", "heat_of_reaction_kj_per_mol": 22.2, "gibbs_energy_of_reaction_kj_per_mol": 15.2}
{"reaction": "CC(F)CC(=O)O + ClCl ⇌ CC(F)(Cl)CC(=O)O + Cl", "type": "chlorination of a saturated carbon", "heat_of_reaction_kj_per_mol": -126.9, "gibbs_energy_of_reaction_kj_per_mol": -122.5}
{"reaction": "CC(F)CC(=O)O + C ⇌ CCC(=O)O + CCF", "type": "exchange of groups with methane", "heat_of_reaction_kj_per_mol": 24.6, "gibbs_energy_of_reaction_kj_per_mol": 14.6}
{"reaction": "CC(F)CC(=O)O + ClCl ⇌ O=C(O)CC(F)CCl + Cl", "type": "chlorination of a saturated carbon", "heat_of_reaction_kj_per_mol": -109.3, "gibbs_energy_of_reaction_kj_per_mol": -107.6}
{"reaction": "CC(F)CC(=O)O ⇌ CC(C)F + O=C=O", "type": "loss of carbon dioxide", "heat_of_reaction_kj_per_mol": -32.9, "gibbs_energy_of_reaction_kj_per_mol": -76.7}
{"reaction": "N#CC1CCCSCSC1(S)C#Cc1cccnc1 + ClCl ⇌ N#CC1CCCSCSC1(S)C#Cc1cncc(Cl)c1 + Cl", "type": "chlorination of the aromatic ring", "heat_of_reaction_kj_per_mol": -117.2, "gibbs_energy_of_reaction_kj_per_mol": -112.8}
{"reaction": "N#CC1CCCSCSC1(S)C#Cc1cccnc1 + OO ⇌ N#CC1CCCSCS(=O)C1(S)C#Cc1cccnc1 + O", "type": "oxidation of the sulfur atom with hydrogen peroxide", "heat_of_reaction_kj_per_mol": -201.4, "gibbs_energy_of_reaction_kj_per_mol": -195.8}
{"reaction": "N#CC1CCCSCSC1(S)C#Cc1cccnc1 + [H][H] ⇌ N#CC1CCCSCSC1(S)C=Cc1cccnc1", "type": "hydrogenation of the C#C bond to C=C", "heat_of_reaction_kj_per_mol": -173.5, "gibbs_energy_of_reaction_kj_per_mol": -134.5}
{"reaction": "N#CC1CCCSCSC1(S)C#Cc1cccnc1 + C ⇌ C#Cc1cccnc1 + CC1(S)SCSCCCC1C#N", "type": "exchange of groups with methane", "heat_of_reaction_kj_per_mol": 15.9, "gibbs_energy_of_reaction_kj_per_mol": 7.8}
{"reaction": "CC(=O)NCC(C)Cc1ccccc1 + O[N+](=O)[O-] ⇌ CC(=O)NCC(C)Cc1ccc([N+](=O)[O-])cc1 + O", "type": "nitration of the aromatic ring with nitric acid", "heat_of_reaction_kj_per_mol": -128.3, "gibbs_energy_of_reaction_kj_per_mol": -121.1}
{"reaction": "CC(=O)NCC(C)Cc1ccccc1 + ClCl ⇌ CC(=O)NCC(C)Cc1ccccc1Cl + Cl", "type": "chlorination of the aromatic ring", "heat_of_reaction_kj_per_mol": -121.1, "gibbs_energy_of_reaction_kj_per_mol": -118.5}
{"reaction": "CC(=O)NCC(C)Cc1ccccc1 + ClCl ⇌ CC(CNC(=O)CCl)Cc1ccccc1 + Cl", "type": "chlorination of a saturated carbon", "heat_of_reaction_kj_per_mol": -113.2, "gibbs_energy_of_reaction_kj_per_mol": -107.0}
{"reaction": "CC(=O)NCC(C)Cc1ccccc1 + ClCl ⇌ CC(=O)NCC(C)Cc1ccc(Cl)cc1 + Cl", "type": "chlorination of the aromatic ring", "heat_of_reaction_kj_per_mol": -122.5, "gibbs_energy_of_reaction_kj_per_mol": -119.2}
{"reaction": "CP(C)CBr + Cl ⇌ CP(C)CCl + Br", "type": "exchange of bromine for chlorine", "heat_of_reaction_kj_per_mol": 12.3, "gibbs_energy_of_reaction_kj_per_mol": 12.3}
{"reaction": "CP(C)CBr + N ⇌ CP(C)CN + Br", "type": "exchange of bromine for amino", "heat_of_reaction_kj_per_mol": 32.0, "gibbs_energy_of_reaction_kj_per_mol": 33.4}
{"reaction": "CP(C)CBr + ClCl ⇌ CP(C)C(Cl)Br + Cl", "type": "chlorination of a saturated carbon", "heat_of_reaction_kj_per_mol": -103.2, "gibbs_energy_of_reaction_kj_per_mol": -100.9}
{"reaction": "CP(C)CBr + ClCl ⇌ CP(CCl)CBr + Cl", "type": "chlorination of a saturated carbon", "heat_of_reaction_kj_per_mol": -107.0, "gibbs_energy_of_reaction_kj_per_mol": -104.5}